# Torsional energies of Cc1ccc(C2=CCCS2(=O)=O)cc1, computed (gas phase, the rest relaxed at each angle, atoms numbered as in the SMILES, hydrogens last, ±0.1 kcal/mol)

C4-C5-C6-C7 angle (degrees): relative energy (kcal/mol)
- 0: 0.4
- 60: 0.7
- 120: 0.8
- 180: 0.4
- 240: 0.8
- 300: 0.7